## Tautomers (computed, isolated molecules, 298.15 K, from a machine-learned potential, ±1.9 kJ/mol)

tautomer A	tautomer B	ΔH (A to B) (kJ/mol)	ΔG (A to B) (kJ/mol)
COCC(C)N=O	COCC(C)=NO	-71.6	-71.7
COCC(C=C(C)O)N=O	COCC(CC(C)=O)=NO	-108.7	-110.5
C=C(O)CC(COC)N=O	COCC(CC(C)=O)=NO	-115.2	-119.9
C=C(O)C=C(COC)NO	COCC(CC(C)=O)=NO	-97.2	-102.4
COCC(C=C(C)O)=NO	COCC(CC(C)=O)=NO	-8.4	-11.5